## Electron affinities of radicals (computed, isolated molecules, 298.15 K, machine-learned potential, ±0.5 kcal/mol)

| radical | anion | electron affinity (kcal/mol) |
| --- | --- | --- |
| [NH]Cc1cc(C=O)no1 | [NH-]Cc1cc(C=O)no1 | 35.2 |
| [NH]Cc1cc(C=O)on1 | [NH-]Cc1cc(C=O)on1 | 35.5 |
| [NH]Cc1cc(CO)no1 | [NH-]Cc1cc(CO)no1 | 34.0 |
| NCc1cc(C[O])no1 | NCc1cc(C[O-])no1 | 54.3 |